Tautomeric equilibria, calculated (gas phase, 298.15 K, from a machine-learned potential, ±1.9 kJ/mol):

{"tautomer_a": "CC(=O)C=CC(O)=N[NH+]=[N-]", "tautomer_b": "CC(=O)CCC(=O)N=[N+]=[N-]", "delta_h_a_to_b_kj_per_mol": -214, "delta_g_a_to_b_kj_per_mol": -214}
{"tautomer_a": "CC(=O)CC=C(O)N=[N+]=[N-]", "tautomer_b": "CC(=O)CCC(=O)N=[N+]=[N-]", "delta_h_a_to_b_kj_per_mol": -73, "delta_g_a_to_b_kj_per_mol": -75}
{"tautomer_a": "C=C(O)C=CC(O)=N[NH+]=[N-]", "tautomer_b": "CC(=O)CCC(=O)N=[N+]=[N-]", "delta_h_a_to_b_kj_per_mol": -266, "delta_g_a_to_b_kj_per_mol": -264}
{"tautomer_a": "C=C(O)CCC(=O)N=[N+]=[N-]", "tautomer_b": "CC(=O)CCC(=O)N=[N+]=[N-]", "delta_h_a_to_b_kj_per_mol": -51, "delta_g_a_to_b_kj_per_mol": -55}
{"tautomer_a": "C=C(O)N=[N+]=[N-]", "tautomer_b": "CC(=O)N=[N+]=[N-]", "delta_h_a_to_b_kj_per_mol": -89, "delta_g_a_to_b_kj_per_mol": -91}
{"tautomer_a": "CCC=C(O)N=[N+]=[N-]", "tautomer_b": "CCCC(=O)N=[N+]=[N-]", "delta_h_a_to_b_kj_per_mol": -87, "delta_g_a_to_b_kj_per_mol": -85}